**Deprotonation enthalpies, calculated (gas phase, 298.15 K, from a machine-learned potential, ±0.5 kcal/mol)**

**CSCNc1cccc(S)c1**

ion formed,atom,deprotonation enthalpy (kcal/mol)
CSCNc1cccc([S-])c1,S,338.8
CSC[N-]c1cccc(S)c1,N,352.1

**COOC(C)CCN**

ion formed,atom,deprotonation enthalpy (kcal/mol)
COOC(C)CC[NH-],N,389.1

**CS(=O)(=O)CCF**

ion formed,atom,deprotonation enthalpy (kcal/mol)
CS(=O)(=O)[CH-]CF,C,354.4
[CH2-]S(=O)(=O)CCF,C,361.8

**COC=NOC(=O)CCCO**

ion formed,atom,deprotonation enthalpy (kcal/mol)
COC=NOC(=O)[CH-]CCO,C,358.8
COC=NOC(=O)CCC[O-],O,365.4